**Conformers, calculated (gas phase, atoms numbered as in the SMILES, hydrogens last, ±0.1 kcal/mol)**

CN[C@@]1(/N=C/CNc2cnnnc2)CC[C@]2(C(F)F)OCC[C@@H]2C1:

| conformer | shape | ΔE (kcal/mol) |
| --- | --- | --- |
| 1 | C1-N2-C3-N4 -77°; N2-C3-N4-C5 -19°; N4-C5-C6-N7 2°; C5-C6-N7-C8 -170°; C6-N7-C8-C9 -11°; N2 on C3 equatorial; N4 on C3 axial; C17 on C16 axial; O20 on C16 equatorial; C22 on C23 axial | 0.00 |
| 2 | C1-N2-C3-N4 81°; N2-C3-N4-C5 8°; N4-C5-C6-N7 -4°; C5-C6-N7-C8 61°; C6-N7-C8-C9 18° | 0.71 |
| 3 | C1-N2-C3-N4 -61°; N2-C3-N4-C5 -17°; N4-C5-C6-N7 4°; C5-C6-N7-C8 -167°; C6-N7-C8-C9 170° | 2.34 |
| 4 | C1-N2-C3-N4 -170°; N2-C3-N4-C5 -29°; N4-C5-C6-N7 2°; C5-C6-N7-C8 -173°; C6-N7-C8-C9 173° | 2.59 |
| 5 | C1-N2-C3-N4 -58°; N2-C3-N4-C5 94°; N4-C5-C6-N7 115°; C5-C6-N7-C8 -80°; C6-N7-C8-C9 10° | 3.07 |

CN[C@@]1(/N=C/CNc2cnnnc2)CC[C@]2(C(F)F)OCC[C@H]2C1:

| conformer | shape | ΔE (kcal/mol) |
| --- | --- | --- |
| 1 | C1-N2-C3-N4 83°; N2-C3-N4-C5 6°; N4-C5-C6-N7 -2°; C5-C6-N7-C8 59°; C6-N7-C8-C9 26°; N2 on C3 equatorial; N4 on C3 axial; C17 on C16 axial; O20 on C16 equatorial; C22 on C23 equatorial | 0.00 |
| 2 | C1-N2-C3-N4 77°; N2-C3-N4-C5 18°; N4-C5-C6-N7 -3°; C5-C6-N7-C8 168°; C6-N7-C8-C9 10°; N2 on C3 equatorial; N4 on C3 axial; C17 on C16 axial; O20 on C16 equatorial; C22 on C23 equatorial | 0.30 |
| 3 | C1-N2-C3-N4 -77°; N2-C3-N4-C5 -18°; N4-C5-C6-N7 -3°; C5-C6-N7-C8 173°; C6-N7-C8-C9 6°; N2 on C3 equatorial; N4 on C3 axial; C17 on C16 axial; O20 on C16 equatorial; C22 on C23 equatorial | 1.01 |
| 4 | C1-N2-C3-N4 62°; N2-C3-N4-C5 21°; N4-C5-C6-N7 -3°; C5-C6-N7-C8 170°; C6-N7-C8-C9 -172°; N2 on C3 equatorial; N4 on C3 axial; C17 on C16 axial; O20 on C16 equatorial; C22 on C23 equatorial | 1.28 |
| 5 | C1-N2-C3-N4 -63°; N2-C3-N4-C5 -19°; N4-C5-C6-N7 0°; C5-C6-N7-C8 179°; C6-N7-C8-C9 180°; N2 on C3 equatorial; N4 on C3 axial; C17 on C16 axial; O20 on C16 equatorial; C22 on C23 equatorial | 1.78 |

CN[C@@]1(/N=C\CNc2cnnnc2)CC[C@@]2(C(F)F)OCC[C@@H]2C1:

| conformer | shape | ΔE (kcal/mol) |
| --- | --- | --- |
| 1 | C1-N2-C3-N4 63°; N2-C3-N4-C5 -171°; N4-C5-C6-N7 -159°; C5-C6-N7-C8 180°; C6-N7-C8-C9 10°; N2 on C3 axial; N4 on C3 equatorial; C17 on C16 axial; O20 on C16 equatorial; C22 on C23 equatorial | 0.00 |
| 2 | C1-N2-C3-N4 74°; N2-C3-N4-C5 44°; N4-C5-C6-N7 -85°; C5-C6-N7-C8 -65°; C6-N7-C8-C9 164°; N2 on C3 axial; N4 on C3 equatorial; C17 on C16 axial; O20 on C16 equatorial; C22 on C23 equatorial; hydrogen bond N7-H···N2 2.25 Å | 0.14 |
| 3 | C1-N2-C3-N4 64°; N2-C3-N4-C5 49°; N4-C5-C6-N7 -2°; C5-C6-N7-C8 -176°; C6-N7-C8-C9 170°; N2 on C3 axial; N4 on C3 equatorial; C17 on C16 axial; O20 on C16 equatorial; C22 on C23 equatorial; hydrogen bond N7-H···N2 1.82 Å | 0.21 |
| 4 | C1-N2-C3-N4 -70°; N2-C3-N4-C5 -36°; N4-C5-C6-N7 -163°; C5-C6-N7-C8 78°; C6-N7-C8-C9 -12°; N2 on C3 axial; N4 on C3 equatorial; C17 on C16 axial; O20 on C16 equatorial; C22 on C23 equatorial | 0.26 |
| 5 | C1-N2-C3-N4 -72°; N2-C3-N4-C5 -46°; N4-C5-C6-N7 87°; C5-C6-N7-C8 67°; C6-N7-C8-C9 19°; N2 on C3 axial; N4 on C3 equatorial; C17 on C16 axial; O20 on C16 equatorial; C22 on C23 equatorial; hydrogen bond N7-H···N2 2.28 Å | 0.82 |